Distorted molecules: calculated positions (pm), displacements from the relaxed shape (pm), forces (nN, ±0.014) and work on the way back, half of force times distance (zJ); atoms in the order of the SMILES, hydrogens last

CS/C=C/C=C/C=C\S(C)(=O)=O

| atom | x (pm) | y (pm) | z (pm) | dx (pm) | dy (pm) | dz (pm) | Fx (nN) | Fy (nN) | Fz (nN) | work (zJ) |
| --- | --- | --- | --- | --- | --- | --- | --- | --- | --- | --- |
| C1 | 7.6 | 444.0 | 163.5 | 11.9 | 4.1 | -5.8 | -5.686 | -0.641 | 12.428 | 71 |
| S2 | 123.2 | 381.3 | 297.3 | 11.1 | 3.6 | 6.6 | -1.341 | -1.851 | -3.398 | 22 |
| C3 | 132.0 | 210.4 | 234.6 | -4.2 | -4.7 | -2.2 | 3.358 | 0.503 | 2.038 | 10 |
| C4 | 78.6 | 154.1 | 122.5 | -1.8 | 1.4 | -8.7 | 3.996 | -3.384 | 5.151 | 28 |
| C5 | 109.0 | 8.4 | 98.7 | -2.0 | -7.2 | -0.4 | -3.495 | 7.477 | -1.738 | 23 |
| C6 | 53.7 | -54.7 | -2.0 | -3.1 | -3.7 | 3.2 | -0.962 | 0.324 | -0.329 | 0 |
| C7 | 77.9 | -188.1 | -33.7 | -14.3 | 0.3 | -2.6 | 15.580 | 12.993 | 25.853 | 143 |
| C8 | 40.8 | -249.9 | -121.0 | -5.8 | 20.9 | 6.4 | -8.383 | -27.297 | -24.687 | 340 |
| S9 | -76.2 | -233.2 | -242.8 | -5.3 | -3.0 | 8.2 | 3.959 | 4.830 | -12.100 | 67 |
| C10 | -226.3 | -282.4 | -174.3 | -1.7 | -3.3 | 4.4 | 1.662 | -3.016 | -6.336 | 10 |
| O11 | -77.2 | -84.5 | -281.6 | -1.2 | 3.5 | -11.5 | -1.272 | -5.944 | 2.794 | 26 |
| O12 | -42.6 | -320.6 | -366.6 | 3.1 | -3.7 | -4.3 | -1.931 | 3.178 | 7.474 | 25 |
| H13 | -13.6 | 549.7 | 186.6 | 10.6 | 6.5 | -9.7 | -0.427 | -0.937 | 0.442 | 7 |
| H14 | -84.1 | 375.8 | 174.7 | 13.1 | -7.5 | 2.5 | 1.869 | 2.253 | -0.662 | -3 |
| H15 | 44.2 | 444.4 | 76.1 | 5.5 | 8.0 | 6.7 | 4.890 | -0.951 | -10.325 | 25 |
| H16 | 213.6 | 157.3 | 299.5 | 7.5 | -4.2 | -0.6 | -2.924 | 1.022 | -2.101 | 12 |
| H17 | 13.7 | 211.0 | 69.0 | 3.2 | 6.9 | 2.4 | -2.866 | 1.612 | -3.055 | 3 |
| H18 | 180.2 | -26.8 | 160.1 | -1.8 | 8.9 | -3.2 | 3.562 | -2.775 | 3.308 | 21 |
| H19 | -10.8 | -10.1 | -71.1 | 2.0 | -8.4 | 0.4 | -1.568 | 1.917 | -0.931 | 10 |
| H20 | 162.3 | -238.6 | 31.6 | -3.1 | -7.4 | -5.2 | -2.747 | 1.638 | -1.543 | -2 |
| H21 | 76.2 | -377.1 | -139.4 | -5.3 | -4.5 | -3.8 | -1.342 | 6.068 | 1.053 | 12 |
| H22 | -219.8 | -383.4 | -142.0 | 1.1 | 1.8 | 13.8 | -0.539 | -1.395 | -0.295 | 4 |
| H23 | -240.4 | -220.3 | -101.0 | 1.6 | -0.5 | -11.7 | -1.878 | 5.458 | 6.845 | 43 |
| H24 | -284.9 | -254.0 | -260.7 | 15.9 | 5.0 | -7.0 | -1.514 | -1.079 | 0.113 | 15 |

Sum of the work: 913 zJ. Energy above the relaxed shape: 881 zJ

CCCC(=O)OC(=O)CCOC

| atom | x (pm) | y (pm) | z (pm) | dx (pm) | dy (pm) | dz (pm) | Fx (nN) | Fy (nN) | Fz (nN) | work (zJ) |
| --- | --- | --- | --- | --- | --- | --- | --- | --- | --- | --- |
| C1 | 513.4 | -16.0 | -107.4 | 0.0 | 0.0 | 0.0 | 0.010 | -0.006 | -0.029 | 0 |
| C2 | 375.9 | 34.8 | -148.3 | 0.0 | 0.0 | 0.0 | 0.000 | 0.009 | 0.046 | 0 |
| C3 | 268.3 | -13.3 | -52.7 | 0.0 | 0.0 | 0.0 | 0.013 | -0.032 | -0.016 | 0 |
| C4 | 131.2 | 34.8 | -89.6 | 0.0 | 0.0 | 0.0 | -0.020 | 0.067 | -0.040 | 0 |
| O5 | 102.6 | 109.4 | -177.9 | 0.0 | 0.0 | 0.0 | 0.004 | -0.013 | 0.017 | 0 |
| O6 | 35.9 | -25.7 | -8.3 | 0.0 | 0.0 | 0.0 | -0.234 | -0.160 | 0.306 | 0 |
| C7 | -81.4 | 41.9 | 19.7 | 0.0 | 0.0 | 0.0 | 0.070 | 1.077 | -1.185 | 0 |
| O8 | -88.9 | 160.8 | 24.0 | 0.0 | 0.0 | 0.0 | 0.435 | 0.517 | 0.293 | 0 |
| C9 | -194.8 | -48.4 | 41.9 | -3.5 | 6.9 | -7.7 | 2.606 | -4.887 | 5.159 | 41 |
| C10 | -317.9 | 14.6 | 93.5 | 0.0 | 0.0 | 0.0 | -1.294 | 1.339 | -0.563 | 0 |
| O11 | -413.9 | -85.1 | 119.5 | 0.0 | 0.0 | 0.0 | 0.278 | -0.105 | -0.079 | 0 |
| C12 | -536.0 | -28.9 | 161.9 | 0.0 | 0.0 | 0.0 | 0.026 | 0.079 | -0.020 | 0 |
| H13 | 516.4 | -125.0 | -107.1 | 0.0 | 0.0 | 0.0 | 0.000 | 0.009 | 0.007 | 0 |
| H14 | 539.7 | 18.2 | -7.3 | 0.0 | 0.0 | 0.0 | -0.007 | 0.004 | 0.005 | 0 |
| H15 | 590.2 | 19.2 | -175.9 | 0.0 | 0.0 | 0.0 | -0.011 | -0.004 | 0.007 | 0 |
| H16 | 351.8 | 1.3 | -249.2 | 0.0 | 0.0 | 0.0 | -0.005 | 0.001 | -0.014 | 0 |
| H17 | 375.0 | 143.7 | -151.2 | 0.0 | 0.0 | 0.0 | -0.002 | -0.007 | -0.005 | 0 |
| H18 | 287.8 | 20.6 | 49.4 | 0.0 | 0.0 | 0.0 | -0.007 | -0.003 | -0.007 | 0 |
| H19 | 265.0 | -122.4 | -47.6 | 0.0 | 0.0 | 0.0 | -0.007 | 0.016 | 0.007 | 0 |
| H20 | -156.9 | -124.6 | 126.4 | 0.0 | 0.0 | 0.0 | -1.079 | 2.299 | -2.620 | 0 |
| H21 | -209.5 | -115.1 | -39.8 | 0.0 | 0.0 | 0.0 | -0.427 | -0.348 | -1.400 | 0 |
| H22 | -353.0 | 82.8 | 15.4 | 0.0 | 0.0 | 0.0 | -0.516 | 0.290 | 0.202 | 0 |
| H23 | -299.2 | 74.5 | 183.4 | 0.0 | 0.0 | 0.0 | 0.159 | -0.086 | -0.078 | 0 |
| H24 | -605.2 | -110.7 | 178.9 | 0.0 | 0.0 | 0.0 | 0.007 | -0.021 | 0.006 | 0 |
| H25 | -523.2 | 27.6 | 254.7 | 0.0 | 0.0 | 0.0 | -0.001 | -0.011 | -0.017 | 0 |
| H26 | -577.0 | 38.0 | 85.6 | 0.0 | 0.0 | 0.0 | 0.007 | -0.023 | 0.021 | 0 |

Sum of the work: 41 zJ. Energy above the relaxed shape: 45 zJ

CC(=O)NC[C@@H](C)ON=O

| atom | x (pm) | y (pm) | z (pm) | dx (pm) | dy (pm) | dz (pm) | Fx (nN) | Fy (nN) | Fz (nN) | work (zJ) |
| --- | --- | --- | --- | --- | --- | --- | --- | --- | --- | --- |
| C1 | 300.2 | 62.7 | -61.8 | 0.7 | 7.3 | 5.9 | -2.187 | -13.114 | -2.823 | 57 |
| C2 | 151.2 | 14.4 | -103.9 | -7.3 | 1.9 | -5.4 | 14.231 | -4.650 | 21.448 | 114 |
| O3 | 104.9 | 42.7 | -197.9 | 4.8 | -5.2 | 1.7 | -10.592 | 5.974 | -20.003 | 58 |
| N4 | 99.9 | -69.5 | -8.4 | 0.3 | -0.4 | -1.4 | -2.724 | -0.418 | -1.002 | 0 |
| C5 | -40.3 | -104.0 | -16.8 | -1.5 | 4.0 | 5.2 | 3.014 | -1.438 | -7.564 | 25 |
| C6 | -129.5 | 2.3 | 15.9 | 5.2 | -0.3 | -3.2 | -3.371 | 2.980 | 4.820 | 17 |
| C7 | -276.9 | -28.9 | -1.4 | 2.3 | 7.6 | -0.4 | 2.232 | -4.493 | 2.664 | 15 |
| O8 | -109.5 | 28.5 | 160.9 | 4.7 | -0.8 | 1.7 | -1.232 | -2.242 | -0.576 | 2 |
| N9 | -48.3 | 151.8 | 181.2 | -1.7 | -0.7 | 4.8 | -1.608 | -0.828 | -15.674 | 36 |
| O10 | -29.4 | 174.8 | 285.8 | -5.1 | 2.3 | -4.1 | 2.610 | 2.963 | 15.545 | 35 |
| H11 | 302.4 | 156.9 | -55.2 | 1.1 | -6.9 | 3.2 | 0.371 | 11.575 | 0.720 | 39 |
| H12 | 338.9 | 13.3 | 26.9 | 0.1 | 2.3 | 3.3 | -0.237 | 0.110 | 0.107 | 0 |
| H13 | 357.5 | 25.8 | -148.6 | -5.6 | -2.2 | 2.8 | 0.169 | 0.731 | 0.681 | 0 |
| H14 | 139.9 | -83.2 | 79.8 | -6.6 | 4.0 | 0.0 | 1.515 | 0.376 | 1.472 | 4 |
| H15 | -56.3 | -126.9 | -130.2 | 0.0 | 5.9 | -3.7 | 0.059 | 0.174 | 2.947 | 5 |
| H16 | -55.7 | -191.9 | 35.8 | 1.4 | 4.6 | -3.1 | -0.924 | -2.564 | 1.780 | 9 |
| H17 | -104.2 | 95.7 | -29.6 | 5.8 | 2.4 | 6.4 | 0.368 | 0.706 | -1.032 | 1 |
| H18 | -290.9 | -52.6 | -101.0 | 6.9 | 4.0 | 5.3 | -1.105 | -0.097 | -3.513 | 13 |
| H19 | -341.4 | 42.9 | 35.9 | 3.8 | -0.8 | 4.6 | -1.577 | 2.687 | 0.588 | 3 |
| H20 | -305.9 | -124.4 | 52.6 | -2.8 | 1.6 | -3.9 | 0.991 | 1.571 | -0.589 | -1 |

Sum of the work: 433 zJ. Energy above the relaxed shape: 395 zJ

CO/C=[O+]/[O-]

| atom | x (pm) | y (pm) | z (pm) | dx (pm) | dy (pm) | dz (pm) | Fx (nN) | Fy (nN) | Fz (nN) | work (zJ) |
| --- | --- | --- | --- | --- | --- | --- | --- | --- | --- | --- |
| C1 | -29.4 | 2.5 | -131.0 | 0.6 | -1.0 | -0.4 | -1.491 | 1.046 | 0.578 | 1 |
| O2 | 11.1 | 95.7 | -29.2 | -2.0 | 1.5 | -2.4 | 0.417 | -0.837 | 1.761 | 3 |
| C3 | 28.6 | 43.0 | 91.1 | -1.4 | 1.2 | 0.0 | 0.561 | 0.565 | -1.134 | 0 |
| O4 | 11.6 | -77.5 | 114.1 | 1.7 | 1.5 | 1.8 | -0.428 | -0.381 | -0.059 | 1 |
| O5 | 34.9 | -116.0 | 252.4 | 0.4 | 0.9 | 3.2 | 0.049 | 0.347 | -0.490 | 1 |
| H6 | -126.4 | -37.5 | -104.6 | -0.5 | 2.4 | -1.0 | -0.214 | -0.234 | -0.014 | 0 |
| H7 | 40.7 | -75.7 | -141.2 | -3.2 | -0.6 | 2.0 | 1.294 | -1.222 | -0.105 | 2 |
| H8 | -36.8 | 61.8 | -219.5 | 1.4 | -2.6 | 0.2 | 0.018 | 0.334 | -0.824 | 1 |
| H9 | 66.6 | 107.7 | 168.2 | 4.2 | 0.8 | -3.0 | -0.206 | 0.382 | 0.285 | 1 |

Sum of the work: 9 zJ. Energy above the relaxed shape: 9 zJ

C=C(C)c1ccnc(C(C)(C)C)n1

| atom | x (pm) | y (pm) | z (pm) | dx (pm) | dy (pm) | dz (pm) | Fx (nN) | Fy (nN) | Fz (nN) | work (zJ) |
| --- | --- | --- | --- | --- | --- | --- | --- | --- | --- | --- |
| C1 | 173.4 | -267.8 | -82.2 | 1.3 | -5.3 | 3.0 | -3.695 | 4.531 | -0.479 | 15 |
| C2 | 115.9 | -257.4 | 45.6 | -4.6 | -4.6 | 7.8 | 4.788 | 3.612 | -17.555 | 88 |
| C3 | 145.2 | -353.4 | 127.3 | 6.0 | 7.3 | -13.2 | -1.789 | -13.431 | 16.216 | 161 |
| C4 | 52.9 | -138.9 | 69.9 | 10.5 | -5.7 | -6.6 | -9.061 | 4.359 | 11.096 | 97 |
| C5 | -21.1 | -120.9 | 200.5 | -8.9 | -1.7 | -3.1 | 1.271 | 2.074 | 1.164 | 9 |
| C6 | -89.6 | 5.0 | 236.2 | -6.3 | 7.7 | 7.0 | 1.766 | -9.902 | 5.170 | 26 |
| N7 | -101.2 | 91.0 | 148.9 | -0.7 | -1.7 | 10.3 | -0.782 | 10.553 | -12.280 | 72 |
| C8 | -52.4 | 85.4 | 11.6 | -7.9 | 14.8 | -6.6 | 5.006 | -17.361 | 13.620 | 193 |
| C9 | -61.9 | 175.8 | -86.0 | 2.7 | -4.4 | -1.0 | -4.657 | 12.143 | -5.403 | 30 |
| C10 | 1.8 | 152.8 | -231.2 | 0.6 | 8.4 | -13.5 | 2.820 | -18.301 | 17.734 | 196 |
| C11 | -220.6 | 209.5 | -95.7 | -5.7 | 9.2 | 10.2 | 13.675 | -8.924 | -28.335 | 225 |
| C12 | -9.6 | 326.2 | -19.6 | -6.3 | 16.7 | 10.8 | 7.515 | -7.773 | -7.648 | 130 |
| N13 | 28.0 | -50.4 | -16.7 | 2.7 | -13.4 | -0.9 | -2.897 | 10.785 | -5.860 | 74 |
| H14 | 222.1 | -352.8 | -120.9 | -7.3 | -3.3 | -6.9 | 0.952 | -1.552 | 0.188 | 2 |
| H15 | 151.4 | -184.3 | -159.8 | -6.1 | -0.7 | -2.4 | 0.848 | -2.422 | 2.563 | 5 |
| H16 | 198.4 | -448.7 | 104.8 | 0.6 | -6.4 | 5.8 | -0.139 | 2.069 | -1.178 | 10 |
| H17 | 191.2 | -312.3 | 221.8 | 0.2 | 10.6 | -6.9 | -0.456 | -0.926 | -0.926 | 2 |
| H18 | 37.8 | -407.6 | 177.5 | -5.6 | -6.7 | 3.9 | 4.026 | 2.466 | -1.791 | 23 |
| H19 | -7.9 | -188.1 | 284.0 | -7.6 | 6.2 | 4.1 | 0.063 | -0.673 | -0.303 | 3 |
| H20 | -142.7 | 23.7 | 346.2 | -14.6 | 9.1 | 19.9 | 2.480 | -1.053 | -4.617 | 69 |
| H21 | -39.7 | 52.9 | -259.6 | 0.6 | 0.4 | -0.7 | 0.282 | 1.492 | -0.475 | -1 |
| H22 | -15.8 | 218.7 | -287.7 | 0.0 | -6.6 | 1.2 | -3.596 | 14.996 | -12.564 | 57 |
| H23 | 105.5 | 127.1 | -205.4 | -3.0 | -3.0 | 0.7 | -0.076 | 0.959 | -1.186 | 2 |
| H24 | -268.4 | 119.1 | -151.5 | -7.1 | 9.8 | -7.4 | 1.004 | 1.389 | 2.152 | 5 |
| H25 | -231.6 | 276.8 | -181.1 | 0.1 | -3.3 | -2.8 | -0.066 | 1.396 | 1.321 | 4 |
| H26 | -262.4 | 222.5 | -23.2 | 1.0 | -4.5 | -11.1 | -12.808 | 5.104 | 23.361 | 148 |
| H27 | -43.1 | 339.7 | 73.1 | 6.7 | 2.5 | 9.2 | -2.922 | 1.633 | 5.168 | -16 |
| H28 | 101.9 | 294.3 | -13.3 | -2.1 | -3.4 | 0.8 | -2.230 | 1.531 | 0.636 | 0 |
| H29 | -7.1 | 396.0 | -100.9 | 10.9 | 5.6 | 1.2 | -1.324 | 1.232 | 0.213 | 4 |

Sum of the work: 1630 zJ. Energy above the relaxed shape: 1583 zJ